## Enthalpies of isomers of C6H11ClS (computed, isolated molecules, 298.15 K, ±1.5 kJ/mol)

{"isomer": "Cl[C@H]1CCCCSC1", "delta_h_relative_to_the_lowest_isomer_listed_kj_per_mol": 0.0}
{"isomer": "C=C(C)[C@H](Cl)CCS", "delta_h_relative_to_the_lowest_isomer_listed_kj_per_mol": 48.9}